**Enthalpies of isomers (computed, gas phase, 298.15 K, ±1 kJ/mol)**

C9H19N

isomer: enthalpy above the lowest of these (kJ/mol)
CN(C)C/C=C/C(C)(C)C: 0
CN(C)C/C=C\C(C)(C)C: 18

C13H13NO3

C=C(C)/C=C\[C@H](C=O)c1ccc([N+](=O)[O-])cc1: 13
C=C(C)/C=C/[C@H](C=O)c1ccc([N+](=O)[O-])cc1: 0